Bond lengths and angles of C=Cc1ncc([N+](=O)[O-])cn1, calculated (isolated molecules, atoms numbered as in the SMILES, hydrogens last)

{"bond": "C1=C2", "length_angstrom": 1.335}
{"bond": "C2-C3", "length_angstrom": 1.466}
{"bond": "C3:N4", "length_angstrom": 1.342}
{"bond": "N4:C5", "length_angstrom": 1.329}
{"bond": "C5:C6", "length_angstrom": 1.384}
{"bond": "C6-N7", "length_angstrom": 1.456}
{"bond": "N7=O8", "length_angstrom": 1.222}
{"bond": "N7-O9", "length_angstrom": 1.222}
{"bond": "C6:C10", "length_angstrom": 1.388}
{"bond": "C10:N11", "length_angstrom": 1.325}
{"bond": "N11:C3", "length_angstrom": 1.344}

{"angle": "C1-C2-C3", "value_degrees": 123.2}
{"angle": "C2-C3-N4", "value_degrees": 115.9}
{"angle": "C2-C3-N11", "value_degrees": 118.3}
{"angle": "N4-C3-N11", "value_degrees": 125.8}
{"angle": "C3-N4-C5", "value_degrees": 116.9}
{"angle": "N4-C5-C6", "value_degrees": 120.7}
{"angle": "C5-C6-N7", "value_degrees": 120.7}
{"angle": "C5-C6-C10", "value_degrees": 118.8}
{"angle": "N7-C6-C10", "value_degrees": 120.6}
{"angle": "C6-N7-O8", "value_degrees": 117.3}
{"angle": "C6-N7-O9", "value_degrees": 117.3}
{"angle": "O8-N7-O9", "value_degrees": 125.4}
{"angle": "C6-C10-N11", "value_degrees": 120.8}
{"angle": "C10-N11-C3", "value_degrees": 116.9}